Proton affinities, computed (isolated molecules, 298.15 K, from a machine-learned potential, ±2 kJ/mol)

**O=C1CCC(F)CC1C1CC1**

ion formed: atom, proton affinity (kJ/mol)
[OH+]=C1CCC(F)CC1C1CC1: O, 842

**O=C1CCC(F)CC1Cl**

[OH+]=C1CCC(F)CC1Cl: O, 813

**O=C1CCC(F)CC1c1ccccc1**

[OH+]=C1CCC(F)CC1c1ccccc1: O, 865

**O=C1CCC(O)CC1**

OC1CCC(=[OH+])CC1: O, 845
O=C1CCC([OH2+])CC1: O, 769

**O=C1CCC(O)CC1C1CC1**

OC1CCC(=[OH+])C(C2CC2)C1: O, 878
O=C1CCC([OH2+])CC1C1CC1: O, 803

**O=C1CCC(O)CC1CO**

OCC1CC(O)CCC1=[OH+]: O, 884
O=C1CCC(O)CC1C[OH2+]: O, 870